**Computed tautomers (isolated molecules, 298.15 K, from a machine-learned potential, ±2 kJ/mol)**

tautomer A	tautomer B	ΔH (A to B) (kJ/mol)	ΔG (A to B) (kJ/mol)
C#Cc1cccc(N=C(C)O)n1	C#Cc1cccc(NC(C)=O)n1	-24.9	-28.5
C#Cc1cccc(NC(=C)O)n1	C#Cc1cccc(NC(C)=O)n1	-90.1	-93.5
C#Cc1cccc(=NC(=C)O)[nH]1	C#Cc1cccc(NC(C)=O)n1	-142.9	-146.3
C#Cc1cccc(=NC(C)=O)[nH]1	C#Cc1cccc(NC(C)=O)n1	-35.8	-37.8
C#Cc1cccc(=O)[nH]1	C#Cc1cccc(O)n1	-1.9	-1.2
C#Cc1cccc(OC(=C)O)n1	C#Cc1cccc(OC(C)=O)n1	-84.9	-89.1
C#Cc1cccc(=S)[nH]1	C#Cc1cccc(S)n1	-5.6	-7.0